# Reaction enthalpies from bond strengths (computed, isolated molecules, 298.15 K, bond dissociation enthalpies in kcal/mol, ±0.6 kcal/mol)

CC(C)(C)OC12CCSCCC1SCC2 + Br (hydrogen bromide) → CBr (bromomethane) + CC(C)OC12CCSCCC1SCC2; broken C-C in CC(C)(C)OC12CCSCCC1SCC2 81.5, Br-H in Br (hydrogen bromide) 87.2; formed C-Br in CBr (bromomethane) 70.2, C-H in CC(C)OC12CCSCCC1SCC2 94.0; ΔH 168.7 - 164.2 = 4.5 kcal/mol